Enthalpies of isomers, computed (isolated molecules, 298.15 K):

C9H9NO6S (±3 kJ/mol)

{"isomer": "CC(=O)Oc1cccc(S(C)(=O)=O)c1[N+](=O)[O-]", "delta_h_relative_to_the_lowest_isomer_listed_kj_per_mol": 0}
{"isomer": "COC(=O)c1cccc(S(C)(=O)=O)c1[N+](=O)[O-]", "delta_h_relative_to_the_lowest_isomer_listed_kj_per_mol": 8}
{"isomer": "COc1c(S(C)(=O)=O)ccc([N+](=O)[O-])c1C=O", "delta_h_relative_to_the_lowest_isomer_listed_kj_per_mol": 97}

C8H14N2O2 (±2 kJ/mol)

{"isomer": "CC(C)N1C[C@@H](C(N)=O)CC1=O", "delta_h_relative_to_the_lowest_isomer_listed_kj_per_mol": 0}
{"isomer": "CC(=O)N[C@@H]1C[C@@H](N)CCC1=O", "delta_h_relative_to_the_lowest_isomer_listed_kj_per_mol": 38}
{"isomer": "CN(C)[C@@H]1CCN(C=O)C(=O)C1", "delta_h_relative_to_the_lowest_isomer_listed_kj_per_mol": 108}
{"isomer": "CCCOc1[nH]cnc1CCO", "delta_h_relative_to_the_lowest_isomer_listed_kj_per_mol": 166}

C16H14FN3O2 (±4 kJ/mol)

{"isomer": "C#Cc1nn(CN)cc1C(=O)O[C@@H]1Cc2cccc(CF)c21", "delta_h_relative_to_the_lowest_isomer_listed_kj_per_mol": 0}
{"isomer": "COC#Cc1ccc(/N=C/c2cc(O)c(NN)cc2F)cc1", "delta_h_relative_to_the_lowest_isomer_listed_kj_per_mol": 71}

C4H7NOS (±1.4 kJ/mol)

{"isomer": "CC(=O)N[C@@H]1CS1", "delta_h_relative_to_the_lowest_isomer_listed_kj_per_mol": 0}
{"isomer": "C=NC(=O)CSC", "delta_h_relative_to_the_lowest_isomer_listed_kj_per_mol": 48}
{"isomer": "C[C@@H](C#N)[S@](C)=O", "delta_h_relative_to_the_lowest_isomer_listed_kj_per_mol": 75}
{"isomer": "CC(=O)[C@@H]1C[N@]1S", "delta_h_relative_to_the_lowest_isomer_listed_kj_per_mol": 148}

C11H12OS (±1 kJ/mol)

{"isomer": "C=C(/C=C/c1ccccc1)[S@@](C)=O", "delta_h_relative_to_the_lowest_isomer_listed_kj_per_mol": 0}
{"isomer": "C=C(/C=C\\c1ccccc1)[S@@](C)=O", "delta_h_relative_to_the_lowest_isomer_listed_kj_per_mol": 15}

C9H13N3OS (±3 kJ/mol)

{"isomer": "CC(=O)Nc1nc(S)cc(C(C)C)n1", "delta_h_relative_to_the_lowest_isomer_listed_kj_per_mol": 0}
{"isomer": "CC(C)(C)c1cc(S)nc(C(N)=O)n1", "delta_h_relative_to_the_lowest_isomer_listed_kj_per_mol": 12}
{"isomer": "O=C(N[C@@H]1CCCNC1)c1ccsn1", "delta_h_relative_to_the_lowest_isomer_listed_kj_per_mol": 71}
{"isomer": "Nc1ccc(NC(=S)NCCO)cc1", "delta_h_relative_to_the_lowest_isomer_listed_kj_per_mol": 79}
{"isomer": "ON[C@@H]1c2scnc2C[C@@H]2NCC[C@H]21", "delta_h_relative_to_the_lowest_isomer_listed_kj_per_mol": 260}